# Geometry (calculated, isolated molecules, Å, at the energy minimum)

35
C14H19NO
H 0.869 -1.217 0.218
C -1.757 0.402 -1.305
H 3.030 1.098 4.586
H -4.457 -0.282 -1.186
H 4.408 -0.206 2.997
C -0.485 1.186 -1.047
H -0.366 -2.727 -1.200
H 1.687 -1.281 -1.337
H 1.151 2.471 3.743
O -0.523 2.405 -0.951
C 1.908 1.225 -0.679
N 0.686 0.490 -0.982
H -5.096 -1.919 -1.174
H -2.831 -2.879 -1.112
H 2.720 0.774 -1.251
C 3.584 0.393 2.636
H -4.259 -1.292 0.243
H -1.693 -1.123 0.198
C 3.299 0.433 1.274
C -2.943 -1.829 -1.391
C -1.719 -1.065 -0.897
H 3.905 -0.136 0.579
C -4.263 -1.299 -0.848
C 1.469 1.935 1.694
C -0.431 -1.663 -1.436
C 0.769 -0.957 -0.842
H -0.418 -1.566 -2.525
H -2.551 0.953 -0.807
C 2.243 1.202 0.791
C 2.809 1.124 3.528
H -1.950 0.473 -2.381
H -2.954 -1.797 -2.485
H 0.651 2.535 1.316
C 1.751 1.895 3.053
H 1.758 2.246 -1.019

Structure: CC[C@H]1CCN(Cc2ccccc2)C(=O)C1

22
C7H12ClNO
H -0.080 1.171 1.396
C -1.121 -0.938 -0.081
C -0.849 1.932 -0.415
H -3.048 -0.527 -0.964
O -0.729 3.123 -0.584
H -1.544 -0.871 0.924
H -1.695 -0.397 -2.090
H 1.192 -2.189 0.520
H -1.099 -1.993 -0.359
H 1.124 1.644 0.208
H 3.294 -1.285 1.421
H 0.672 -0.396 -1.104
H 3.058 -0.647 -0.204
C 0.281 -0.351 -0.080
N -1.980 1.233 -0.799
H 2.740 0.367 1.201
C 1.218 -1.141 0.827
C -2.014 -0.204 -1.061
H 0.826 -1.108 1.848
C 2.658 -0.646 0.811
Cl -3.088 2.111 -1.748
C 0.184 1.113 0.335

Structure: CC[C@H]1CCN(Cl)C(=O)C1

28
C9H15NO3
C 0.848 0.601 -0.976
O -1.267 -2.574 0.058
H 0.746 1.582 -1.451
H -3.473 -2.908 -1.995
H 0.045 1.471 2.250
H -0.402 2.268 0.744
N -1.435 -0.010 -0.378
C -0.412 -0.177 -1.288
C 1.134 0.783 0.512
C -1.269 0.323 1.028
H -4.376 -2.550 -0.526
H -3.327 -3.995 -0.593
H 2.424 1.856 1.834
O -2.544 -0.825 -0.616
C -2.281 -2.164 -0.425
H -1.074 -0.587 1.600
H 1.650 0.077 -1.489
H 3.611 1.133 -0.897
H 3.853 0.193 0.573
C 2.320 1.709 0.757
O -0.549 -0.833 -2.297
H 2.093 2.691 0.330
H 1.366 -0.199 0.940
C 3.635 1.191 0.190
H -2.208 0.757 1.369
C -3.446 -2.964 -0.908
H 4.462 1.842 0.467
C -0.126 1.307 1.185

Structure: CC[C@H]1CCN(OC(C)=O)C(=O)C1

26
C8H15NOS
H -1.507 -4.073 -1.060
C -1.114 -2.335 0.168
C 0.833 -0.809 -0.355
H -1.121 1.804 0.706
H 1.682 3.234 -1.567
H -2.138 -2.327 0.550
C 1.200 3.750 -0.741
H -0.317 1.753 2.269
C -0.745 -0.185 1.425
C -0.622 -0.894 0.088
H 0.119 3.760 -0.860
H -1.242 -0.359 -0.642
H 0.978 -1.137 -1.381
H 1.440 -1.465 0.278
N 0.948 1.446 0.660
S 1.669 2.976 0.813
C -1.078 -3.078 -1.160
H -1.767 -0.245 1.804
O 2.429 0.851 -0.955
H -1.650 -2.543 -1.920
H -0.060 -3.194 -1.529
H -0.094 -0.674 2.155
C -0.364 1.274 1.294
C 1.471 0.564 -0.265
H 1.561 4.775 -0.684
H -0.511 -2.869 0.908

Structure: CC[C@H]1CCN(SC)C(=O)C1

34
C11H21NO
C -1.121 0.483 3.353
H -1.485 1.003 -1.191
C 0.456 -0.527 1.830
H 1.203 2.112 -2.544
H 3.007 0.587 -1.574
H -2.499 -0.377 4.776
H -1.442 -0.628 -0.529
C 0.496 0.300 -0.601
H 0.393 -2.094 -2.029
C 0.964 0.013 -2.047
H -0.812 -1.030 -2.762
C 0.999 -0.709 0.426
C 0.258 -1.204 -2.644
C -2.124 -0.579 3.773
H -2.423 0.831 1.128
O 0.992 -1.090 2.776
H 2.743 -1.160 -1.571
C 2.475 -0.228 -2.067
H 1.003 1.056 -3.944
N -0.631 0.269 2.000
C -1.354 0.937 0.930
H -1.644 -1.556 3.772
H -0.391 1.470 -2.954
H 2.829 -0.287 -3.097
H 0.732 -1.725 0.125
H -0.265 0.474 4.023
H -1.573 1.476 3.382
C 0.673 1.235 -2.920
C -1.017 0.374 -0.434
H -1.126 2.009 0.955
H 0.908 1.282 -0.334
H -2.975 -0.606 3.092
H 0.667 -1.421 -3.631
H 2.082 -0.690 0.533

Structure: CCN1CC[C@H](C(C)(C)C)CC1=O

26
C8H14N2O2
H -2.742 0.036 -0.867
H 1.665 -1.782 3.019
N 0.036 0.474 1.041
H 1.575 -0.403 -1.707
H 1.355 0.661 2.620
C 0.882 1.079 0.167
C 1.262 -1.418 2.075
N 0.864 -1.015 -2.063
C -1.885 0.620 -0.537
H 0.543 -2.151 1.712
O -1.305 -1.490 -2.444
H -1.300 1.172 -2.530
C -1.286 -0.041 0.690
C -0.846 0.713 -1.650
H -2.226 1.627 -0.293
H -1.940 0.108 1.550
H 1.115 -1.953 -2.320
H -0.081 2.588 -0.959
O 2.071 1.244 0.415
H -1.215 -1.120 0.520
H -0.188 -0.109 3.006
C 0.616 -0.055 2.271
C 0.294 1.578 -1.138
H 2.078 -1.341 1.359
C -0.454 -0.695 -2.088
H 1.115 1.673 -1.846

Structure: CCN1CC[C@H](C(N)=O)CC1=O